# Proton affinities (calculated, gas phase, 298.15 K, ±0.02 eV)

## C1=NCCO1

ion formed	atom	proton affinity (eV)
C1=[NH+]CCO1	N	9.435
C1=NCC[OH+]1	O	7.642

## C=CCC(=O)C=CCCN

ion formed	atom	proton affinity (eV)
C=CCC(=O)C=CCC[NH3+]	N	10.053
C=CCC(=[OH+])C=CCCN	O	9.110

## C=CC1CCN(C2CC2)CC1

ion formed	atom	proton affinity (eV)
C=CC1CC[NH+](C2CC2)CC1	N	10.024

## CS(=O)(=O)CSSCCF

ion formed	atom	proton affinity (eV)
CS(=O)(=[OH+])CSSCCF	O	8.725
CS(=O)(=O)CS[SH+]CCF	S	8.480
CS(=O)(=O)C[SH+]SCCF	S	8.155

## CCNC12CCCC1OC(OC(F)(F)F)C2

ion formed	atom	proton affinity (eV)
CC[NH2+]C12CCCC1OC(OC(F)(F)F)C2	N	9.878
CCNC12CCCC1[OH+]C(OC(F)(F)F)C2	O	8.218

## C=COCc1ccc(Cl)cc1

ion formed	atom	proton affinity (eV)
C=C[OH+]Cc1ccc(Cl)cc1	O	8.186